**Conformers, calculated (gas phase, atoms numbered as in the SMILES, hydrogens last, from a machine-learned potential, ±0.1 kcal/mol)**

CP(C)/C(CC1CC1)=N/O:

{"conformer": "1", "shape": "C1-P2-C4-C5 -73°; P2-C4-C5-C6 -99°; C4-C5-C6-C7 151°; C4-N9-O10-H24 179°", "energy_above_the_lowest_kcal_per_mol": 0.00}
{"conformer": "2", "shape": "C1-P2-C4-C5 76°; P2-C4-C5-C6 81°; C4-C5-C6-C7 86°; C4-N9-O10-H24 -179°", "energy_above_the_lowest_kcal_per_mol": 0.47}
{"conformer": "3", "shape": "C1-P2-C4-C5 173°; P2-C4-C5-C6 -115°; C4-C5-C6-C7 165°; C4-N9-O10-H24 178°", "energy_above_the_lowest_kcal_per_mol": 0.62}
{"conformer": "4", "shape": "C1-P2-C4-C5 64°; P2-C4-C5-C6 -102°; C4-C5-C6-C7 -162°; C4-N9-O10-H24 177°", "energy_above_the_lowest_kcal_per_mol": 0.77}

CN(C)CC(=S)OCc1ccc(Cl)cc1:

{"conformer": "1", "shape": "C1-N2-C4-C5 60°; N2-C4-C5-S6 -99°; C4-C5-O7-C8 -174°; C5-O7-C8-C9 86°; O7-C8-C9-C10 -110°", "energy_above_the_lowest_kcal_per_mol": 0.00}
{"conformer": "2", "shape": "C1-N2-C4-C5 -62°; N2-C4-C5-S6 -89°; C4-C5-O7-C8 -176°; C5-O7-C8-C9 -179°; O7-C8-C9-C10 -100°", "energy_above_the_lowest_kcal_per_mol": 0.19}
{"conformer": "3", "shape": "C1-N2-C4-C5 -66°; N2-C4-C5-S6 -97°; C4-C5-O7-C8 -176°; C5-O7-C8-C9 174°; O7-C8-C9-C10 -91°", "energy_above_the_lowest_kcal_per_mol": 0.19}
{"conformer": "4", "shape": "C1-N2-C4-C5 169°; N2-C4-C5-S6 124°; C4-C5-O7-C8 178°; C5-O7-C8-C9 -174°; O7-C8-C9-C10 -147°", "energy_above_the_lowest_kcal_per_mol": 0.49}
{"conformer": "5", "shape": "C1-N2-C4-C5 67°; N2-C4-C5-S6 96°; C4-C5-O7-C8 179°; C5-O7-C8-C9 85°; O7-C8-C9-C10 -121°", "energy_above_the_lowest_kcal_per_mol": 0.59}

C#C[C@]12S[C@H](S)N([Si](C)(C)C)C[C@H]1[C@H](S)[C@H]2B(O)O:

{"conformer": "1", "shape": "S4-C5-S6-H22 -54°; C5-N7-Si8-C9 31°; C13-C14-S15-H36 -180°; C14-C16-B17-O18 145°; C16-B17-O18-H38 -8°", "energy_above_the_lowest_kcal_per_mol": 0.00}
{"conformer": "2", "shape": "S4-C5-S6-H22 42°; C5-N7-Si8-C9 33°; C13-C14-S15-H36 177°; C14-C16-B17-O18 -144°; C16-B17-O18-H38 -1°", "energy_above_the_lowest_kcal_per_mol": 6.17}
{"conformer": "3", "shape": "S4-C5-S6-H22 43°; C5-N7-Si8-C9 81°; C13-C14-S15-H36 -52°; C14-C16-B17-O18 2°; C16-B17-O18-H38 -179°", "energy_above_the_lowest_kcal_per_mol": 6.51}
{"conformer": "4", "shape": "S4-C5-S6-H22 46°; C5-N7-Si8-C9 18°; C13-C14-S15-H36 -53°; C14-C16-B17-O18 1°; C16-B17-O18-H38 -179°", "energy_above_the_lowest_kcal_per_mol": 8.95}
{"conformer": "5", "shape": "S4-C5-S6-H22 40°; C5-N7-Si8-C9 69°; C13-C14-S15-H36 78°; C14-C16-B17-O18 1°; C16-B17-O18-H38 -179°", "energy_above_the_lowest_kcal_per_mol": 10.76}

C#C[C@]12S[C@H](S)N([Si](C)(C)C)C[C@@H]1[C@H](S)[C@@H]2B(O)O:

{"conformer": "1", "shape": "S4-C5-S6-H22 172°; C5-N7-Si8-C9 -163°; C13-C14-S15-H36 134°; C14-C16-B17-O18 -6°; C16-B17-O18-H38 -6°; C2 on C3 axial; C16 on C3 equatorial; S6 on C5 axial; Si8 on N7 axial; C14 on C13 equatorial", "energy_above_the_lowest_kcal_per_mol": 0.00}
{"conformer": "2", "shape": "S4-C5-S6-H22 25°; C5-N7-Si8-C9 -135°; C13-C14-S15-H36 -52°; C14-C16-B17-O18 -173°; C16-B17-O18-H38 3°; C2 on C3 axial; C16 on C3 equatorial; S6 on C5 axial; Si8 on N7 axial; C14 on C13 equatorial", "energy_above_the_lowest_kcal_per_mol": 0.49}
{"conformer": "3", "shape": "S4-C5-S6-H22 172°; C5-N7-Si8-C9 64°; C13-C14-S15-H36 124°; C14-C16-B17-O18 5°; C16-B17-O18-H38 -10°; C2 on C3 axial; C16 on C3 equatorial; S6 on C5 axial; Si8 on N7 axial; C14 on C13 equatorial", "energy_above_the_lowest_kcal_per_mol": 2.37}
{"conformer": "4", "shape": "S4-C5-S6-H22 169°; C5-N7-Si8-C9 -175°; C13-C14-S15-H36 -179°; C14-C16-B17-O18 -151°; C16-B17-O18-H38 -179°; C2 on C3 axial; C16 on C3 equatorial; S6 on C5 axial; Si8 on N7 axial; C14 on C13 equatorial", "energy_above_the_lowest_kcal_per_mol": 5.95}

C#C[C@]12S[C@H](S)N([Si](C)(C)C)C[C@@H]1[C@@H](S)[C@@H]2B(O)O:

{"conformer": "1", "shape": "S4-C5-S6-H22 25°; C5-N7-Si8-C9 72°; C13-C14-S15-H36 56°; C14-C16-B17-O18 101°; C16-B17-O18-H38 -177°; C2 on C3 axial; C16 on C3 equatorial; S6 on C5 axial; Si8 on N7 axial; C14 on C13 equatorial", "energy_above_the_lowest_kcal_per_mol": 0.00}
{"conformer": "2", "shape": "S4-C5-S6-H22 23°; C5-N7-Si8-C9 -172°; C13-C14-S15-H36 49°; C14-C16-B17-O18 -162°; C16-B17-O18-H38 4°; C2 on C3 axial; C16 on C3 equatorial; S6 on C5 axial; Si8 on N7 axial; C14 on C13 equatorial", "energy_above_the_lowest_kcal_per_mol": 1.41}
{"conformer": "3", "shape": "S4-C5-S6-H22 22°; C5-N7-Si8-C9 -177°; C13-C14-S15-H36 -177°; C14-C16-B17-O18 -167°; C16-B17-O18-H38 178°; C2 on C3 axial; C16 on C3 equatorial; S6 on C5 axial; Si8 on N7 axial; C14 on C13 equatorial", "energy_above_the_lowest_kcal_per_mol": 4.44}
{"conformer": "4", "shape": "S4-C5-S6-H22 172°; C5-N7-Si8-C9 -176°; C13-C14-S15-H36 -93°; C14-C16-B17-O18 -174°; C16-B17-O18-H38 177°; C2 on C3 axial; C16 on C3 equatorial; S6 on C5 axial; Si8 on N7 axial; C14 on C13 equatorial", "energy_above_the_lowest_kcal_per_mol": 4.87}

C#CC[C@H](Oc1ccccc1)c1ccccc1:

{"conformer": "1", "shape": "C2-C3-C4-O5 -174°; C3-C4-O5-C6 167°; C4-O5-C6-C7 -179°; C3-C4-C12-C13 -94°", "energy_above_the_lowest_kcal_per_mol": 0.00}
{"conformer": "2", "shape": "C2-C3-C4-O5 -65°; C3-C4-O5-C6 165°; C4-O5-C6-C7 6°; C3-C4-C12-C13 -88°", "energy_above_the_lowest_kcal_per_mol": 0.35}
{"conformer": "3", "shape": "C2-C3-C4-O5 62°; C3-C4-O5-C6 164°; C4-O5-C6-C7 1°; C3-C4-C12-C13 -87°", "energy_above_the_lowest_kcal_per_mol": 0.88}
{"conformer": "4", "shape": "C2-C3-C4-O5 -171°; C3-C4-O5-C6 77°; C4-O5-C6-C7 -178°; C3-C4-C12-C13 -101°", "energy_above_the_lowest_kcal_per_mol": 1.57}
{"conformer": "5", "shape": "C2-C3-C4-O5 61°; C3-C4-O5-C6 75°; C4-O5-C6-C7 -173°; C3-C4-C12-C13 -84°", "energy_above_the_lowest_kcal_per_mol": 2.67}